Computed electron affinities of radicals (gas phase, 298.15 K, machine-learned potential, ±0.02 eV)

| radical | anion | electron affinity (eV) |
| --- | --- | --- |
| CN(C)C[N]CCO | CN(C)C[N-]CCO | 1.450 |
| CN(C)CNCC[O] | CN(C)CNCC[O-] | 2.113 |
| C#CNC(=S)[N]S(C)=O | C#CNC(=S)[N-]S(C)=O | 3.501 |
| C#C[N]C(=S)NS(C)=O | C#C[N-]C(=S)NS(C)=O | 3.523 |
| [C]#CNC(=S)NS(C)=O | [C-]#CNC(=S)NS(C)=O | 3.562 |